**Computed vibrations (gas phase, harmonic)**

N#Cc1ccc(/C(CS)=N\O)cc1, C9H8N2OS

Vibrational wavenumbers, cm⁻¹: 33, 45, 71, 114, 126, 179, 220, 229, 267, 320, 352, 403, 414, 433, 457, 545, 553, 596, 626, 651, 673, 739, 755, 802, 809, 853, 861, 969, 976, 991, 1034, 1041, 1099, 1131, 1201, 1203, 1224, 1275, 1301, 1328, 1343, 1393, 1437, 1466, 1547, 1605, 1659, 1692, 2281, 2704, 3078, 3146, 3190, 3206, 3212, 3223, 3836
Zero-point energy: 95.7 kcal/mol
Entropy at 298.15 K (vibrations below 60 cm^-1 counted as 60): 466.3 J/(mol K)
Rotational constants (GHz): 1.224, 0.391, 0.337

C#CC[C@@](O)(C#N)CF, C6H6FNO

Vibrational wavenumbers, cm⁻¹: 65, 107, 111, 168, 196, 248, 326, 330, 386, 415, 430, 475, 597, 658, 668, 682, 729, 892, 968, 980, 1069, 1106, 1139, 1179, 1264, 1321, 1352, 1370, 1426, 1483, 1505, 2186, 2290, 3067, 3078, 3117, 3153, 3462, 3804
Zero-point energy: 68.3 kcal/mol
Entropy at 298.15 K (vibrations below 60 cm^-1 counted as 60): 398.8 J/(mol K)
Rotational constants (GHz): 2.109, 1.247, 1.137

C=CO[C@@H](/C=C/C#N)COC, C8H11NO2

Vibrational wavenumbers, cm⁻¹: 58, 68, 72, 93, 117, 138, 185, 218, 233, 249, 271, 330, 360, 453, 510, 537, 628, 700, 715, 830, 841, 868, 964, 987, 988, 993, 1012, 1043, 1123, 1142, 1179, 1192, 1233, 1238, 1281, 1283, 1303, 1331, 1358, 1390, 1430, 1449, 1481, 1501, 1505, 1521, 1680, 1696, 2279, 2983, 2999, 3023, 3037, 3058, 3148, 3175, 3181, 3206, 3212, 3275
Zero-point energy: 112.0 kcal/mol
Entropy at 298.15 K (vibrations below 60 cm^-1 counted as 60): 463.6 J/(mol K)
Rotational constants (GHz): 1.530, 0.595, 0.456

C=CO[C@@H](/C=C\C#N)COC, C8H11NO2

Vibrational wavenumbers, cm⁻¹: 21, 69, 82, 101, 108, 146, 179, 223, 240, 250, 325, 344, 386, 416, 544, 584, 684, 693, 713, 783, 843, 882, 909, 953, 990, 992, 1006, 1071, 1099, 1132, 1178, 1190, 1230, 1236, 1240, 1282, 1343, 1354, 1376, 1414, 1432, 1452, 1481, 1501, 1506, 1521, 1674, 1680, 2272, 2988, 3000, 3036, 3041, 3058, 3146, 3181, 3200, 3210, 3216, 3274
Zero-point energy: 112.2 kcal/mol
Entropy at 298.15 K (vibrations below 60 cm^-1 counted as 60): 458.1 J/(mol K)
Rotational constants (GHz): 1.271, 0.811, 0.566

CC(=O)Oc1ccc2ccc(F)cc2n1, C11H8FNO2

Vibrational wavenumbers, cm⁻¹: 17, 58, 75, 94, 120, 170, 250, 297, 304, 327, 396, 434, 447, 482, 502, 511, 590, 612, 639, 644, 678, 736, 780, 788, 793, 832, 853, 894, 930, 968, 976, 987, 1004, 1035, 1072, 1128, 1148, 1195, 1228, 1242, 1253, 1276, 1325, 1384, 1410, 1411, 1475, 1480, 1487, 1491, 1552, 1629, 1652, 1676, 1823, 3067, 3143, 3185, 3187, 3189, 3218, 3226, 3227
Zero-point energy: 105.8 kcal/mol
Entropy at 298.15 K (vibrations below 60 cm^-1 counted as 60): 464.5 J/(mol K)
Rotational constants (GHz): 1.687, 0.303, 0.270

CN(C)c1cccc2cc(-c3ccccc3)[nH]c12, C16H16N2

Vibrational wavenumbers, cm⁻¹: 39, 56, 74, 81, 124, 162, 189, 238, 255, 281, 294, 307, 330, 343, 380, 410, 434, 479, 502, 520, 548, 566, 618, 625, 640, 646, 677, 705, 726, 749, 767, 790, 820, 856, 865, 888, 928, 935, 952, 967, 988, 1004, 1016, 1047, 1055, 1076, 1077, 1081, 1100, 1123, 1173, 1177, 1186, 1200, 1202, 1222, 1249, 1255, 1305, 1330, 1346, 1354, 1366, 1396, 1433, 1444, 1468, 1476, 1486, 1492, 1505, 1512, 1520, 1528, 1544, 1596, 1628, 1634, 1656, 1662, 2965, 2974, 3081, 3083, 3134, 3136, 3174, 3182, 3182, 3191, 3198, 3199, 3209, 3210, 3248, 3654
Zero-point energy: 178.0 kcal/mol
Entropy at 298.15 K (vibrations below 60 cm^-1 counted as 60): 511.0 J/(mol K)
Rotational constants (GHz): 0.897, 0.235, 0.192